Bonds broken and formed (computed, gas phase, 298.15 K, bond dissociation enthalpies in kcal/mol, from a machine-learned potential, ±0.5 kcal/mol):

N#CCC=CCC#N + OO -> N#CCO + N#CCC=CO
Broken: C-C in N#CCC=CCC#N 95.4, O-O in OO 50.1
Formed: C-O in N#CCO 83.3, C-O in N#CCC=CO 110.1
ΔH = 145.5 - 193.4 = -47.9 kcal/mol